Tautomers (calculated, gas phase, 298.15 K, machine-learned potential, ±0.5 kcal/mol)

tautomer A: tautomer B | ΔH (A to B) (kcal/mol) | ΔG (A to B) (kcal/mol)
COC(=O)C1CC1C=CCN: COC(O)=C1CC1C=CCN | 37.4 | 36.6
CCNC(=O)OCc1ccccc1: CCN=C(O)OCc1ccccc1 | 19.6 | 19.7
COC(=O)c1cc(N(C)C)[nH]n1: COC(=O)c1cc(N(C)C)n[nH]1 | -4.5 | -4.5
COC(=O)c1cc(N(C)C)[nH]n1: COC(O)=C1C=C(N(C)C)N=N1 | 27.0 | 27.4
COC(=O)c1cc(N(C)C)[nH]n1: COC(=O)C1C=C(N(C)C)N=N1 | 24.8 | 24.7
CS(=O)(=O)C(O)C=CC(=O)C1CO1: CS(=O)(=O)C(O)C=CC(O)=C1CO1 | 18.4 | 17.0
COC(=O)c1nccc(C(N)=O)n1: COC(=O)c1nccc(C(=N)O)n1 | 12.3 | 12.7
NC(=O)C=CC(=O)OCC(=O)O: N=C(O)C=CC(=O)OCC(=O)O | 12.3 | 12.5
NC(=O)C=CC(=O)OCC(=O)O: NC(=O)C=CC(=O)OC=C(O)O | 25.4 | 25.6
NC(=O)C=CC(=O)OCC(=O)O: N=C(O)C=CC(=O)OC=C(O)O | 37.8 | 37.6